# Isomers, computed (isolated molecules, 298.15 K)

## C7H11NO3 (±0.2 kcal/mol)

isomer	ΔH relative to the lowest isomer listed (kcal/mol)
COC(=O)C/C=N\CC(C)=O	3.2
COC(=O)C/C=N/CC(C)=O	0.0

## C16H27N3O2S2Si (±0.3 kcal/mol)

isomer	ΔH relative to the lowest isomer listed (kcal/mol)
C[Si](C)(C)N([C@@H]1SCC[C@H]2CNCC[C@@H]21)S(=O)(=O)c1ccccn1	9.1
C[Si](C)(C)N([C@@H]1SCC[C@@H]2CNCC[C@@H]21)S(=O)(=O)c1ccccn1	7.3
C[Si](C)(C)N([C@@H]1SCC[C@H]2CNCC[C@H]21)S(=O)(=O)c1ccccn1	3.6
C[Si](C)(C)N([C@@H]1SCC[C@@H]2CNCC[C@H]21)S(=O)(=O)c1ccccn1	0.0

## C6H7ClO4 (±0.2 kcal/mol)

isomer	ΔH relative to the lowest isomer listed (kcal/mol)
CC(=O)O[C@@H]1C[C@H](Cl)OC1=O	1.0
CC(=O)O[C@@H]1C[C@@H](Cl)OC1=O	0.0

## C7H19NSi (±0.4 kcal/mol)

isomer	ΔH relative to the lowest isomer listed (kcal/mol)
CN(C)C[SiH2]C(C)(C)C	33.1
CC(C)(C)[C@@H](CN)C[SiH3]	28.2
CN(C)CC[Si](C)(C)C	7.4
CC[C@@H](CN)[Si](C)(C)C	0.0

## C10H16O (±0.5 kcal/mol)

isomer	ΔH relative to the lowest isomer listed (kcal/mol)
C=C[C@@H]1CC[C@@]1(C=C)CCO	38.4
C#C[C@@H]1CC[C@@H](O)[C@H](CC)C1	23.0
C1CO[C@@H]2C[C@H]3CCC[C@]32C1	9.3
C1CC[C@@]23CC[C@@H]2OC[C@H]3C1	6.4
C1C[C@@H]2C[C@@H]3CCO[C@@H]3[C@H]2C1	0.4
CC(=O)[C@@]12CCCC[C@@H]1CC2	0.0

## C8H12O4 (±0.5 kcal/mol)

isomer	ΔH relative to the lowest isomer listed (kcal/mol)
C=CO[C@@H](/C=C/OC)C(=O)OC	46.1
C=C[C@@H](OC)O/C=C\OC(C)=O	43.0
C=CO[C@@H](/C=C/CCO)C(=O)O	29.0
C=CO[C@@H](/C=C/CO)CC(=O)O	27.5
COC(=O)[C@@H](C=O)/C=C/CCO	21.9
COC/C=C/[C@@H](C=O)CC(=O)O	20.6
COC(=O)/C=C/[C@@H](C=O)CCO	20.1
CC(=O)O/C=C\[C@@H](C=O)CCO	17.5
COC(=O)/C=C/OCCC(C)=O	15.3
CC(=O)C/C=C/OCCC(=O)O	8.3
CC(=O)C[C@@H](O)/C=C\OC(C)=O	7.4
CC(=O)C[C@@H](O)/C=C\CC(=O)O	0.0

## C6H9NO3S (±0.5 kcal/mol)

isomer	ΔH relative to the lowest isomer listed (kcal/mol)
COc1ccc(S(C)(=O)=O)[nH]1	7.6
C=C/C=C(\C(N)=O)S(C)(=O)=O	0.0

## C15H24N2O3 (±0.3 kcal/mol)

isomer	ΔH relative to the lowest isomer listed (kcal/mol)
O=C(C[C@@H]1CCO[C@@H](/N=N/C2CC2)O1)C1CCCCC1	2.6
O=C(C[C@@H]1CCO[C@H](/N=N/C2CC2)O1)C1CCCCC1	0.0